# Proton affinities, computed (isolated molecules, 298.15 K, machine-learned potential, ±1.7 kJ/mol)

## CPC(=O)O

ion formed: atom, proton affinity (kJ/mol)
C[PH2+]C(=O)O: P, 833.1
CPC(O)=[OH+]: O, 799.9

## CPC(C)C

C[PH2+]C(C)C: P, 926.8